Molecules heated until they break, 1.5 ps at each temperature, computed:

| SMILES | first breaks at (K) | bonds broken | pieces |
| --- | --- | --- | --- |
| OC=Cc1cc(O)c2ccc3cc(NC4CC4)cc4ccc1c2c34 | none up to 4000 | none | C21H17NO2 |
| C(=C\C1CCCCC1)/SSc1cccc(SS/C=C/C2CCCCC2)c1SS/C=C/C1CCCCC1 | 4000 | 6 C–C, 3 C–H, 2 C–S and 2 S–S | C8H14, C10H7S3, C5H7S, C3H6, 2 C2H4 and S2 |
| N#CNC(=O)[PH]1=NP(C(=O)NC#N)(C(=O)NC#N)=NP(C(=O)NC#N)(C(=O)NC#N)=N1 | 2500 | C–N and C–P | C9H6N13O4P3 and CO (carbon monoxide) |
| FC(F)(P)C1CCCC(C(F)(F)P)C1 | 4000 | 2 C–C, 2 C–H and 2 C–P | C5H9F2, C3HF2 and 2 H2P |

* * *

| SMILES | first breaks at (K) | bonds broken | pieces |
| --- | --- | --- | --- |
| NC(=O)/N=N/c1ccc(-c2ccc3c(c2)C2c4ccccc4C3c3ccc(Bc4ccccc4)cc32)cc1 | 3200 | 3 C–N | C32H22B, H2N, CO (carbon monoxide) and N2 (nitrogen) |
| C=CC(C)(C)[SiH2]N=NC1CCCC(OOBr)C1 | 2500 | 2 C–C, C–N, N–Si and O–O | C5H11Si, C4H6O, C2H4, N2 and BrO |
| O=Cc1ccc(C=O)c2c(C=O)cccc12 | 4000 | C–C and C–H | C12H7O2, CO (carbon monoxide) and H |
| O=C(N[SiH2]Br)C12CC(C3CCCC(C(=O)C45CC(Br)(C4)C5)C3)(C1)C2 | 3200 | 3 C–C and 2 C–H | C18H24Br2NO2Si and H |
| O=S(=O)(NBS)[SiH2]COOc1ccccc1 | 1800 | O–O | CH7BNO3S2Si and C6H5O |
| O=C(O[SiH2]NO)c1ccc2ccccc2c1C1CC1 | 4000 | 2 C–C and O–Si | C11H10NO3Si and C3H5 |
| OO/N=N/NC(N/N=N/OO)(N/N=N/OO)N/N=N/OO | 1800 | C–N, N=N, N–N, N–O and O–O | CH5N7O4, HN2, HO2, NO, HO and N2 |
| C=CCC12C3C4C5C3C1(O)C5C42 | 3200 | 8 C–C, C–H, C–O and O–H | C6H6O, C2H3, C3H2 and H |
| C=CNC(=O)SOC(=O)S(=O)(=O)C(=O)OSC(=O)NC=C | 3200 | 2 C–N, C–O, 3 C–S and O–S | C2H4N, C2H3, CHNO, COS (carbonyl sulfide), CO2 (carbon dioxide) and 3 other small pieces |
| BCC(F)(F)C12C3C4C5C3C1(C(F)(F)CB)C5C42 | 2500 | B–C and C–F | C12H12BF3 and BH2F |
| COCN=NC1COC(N=NCOC)COC(N=NCOC)CO1 | 1800 | 2 C–N and 2 C–O | C10H19N4O5, CH2O, CH3 and N2 (nitrogen) |
| F[SiH2]SSC12CC(SS[SiH2]F)(C1)C2 | 3200 | C–C, C–S and S–S | C5H6S, SiH2S2F and SiH2SF |
| O=[N+]([O-])C(F)(F)c1ccc2c(c1)C1(C(F)(F)[N+](=O)[O-])c3ccc(C(F)(F)[N+](=O)[O-])cc3C2(C(F)(F)[N+](=O)[O-])c2cc(C(F)(F)[N+](=O)[O-])ccc21 | 2500 | C–N | C25H9F10N4O8 and NO2 |
| OSSC(F)(F)C12CC(N=NF)(C1)C2 | 1800 | 2 C–C, C–H, C–N and F–N | C6H6F2OS2, N2 and HF (hydrogen fluoride) |
| CC(C)(F)NNP1(c2ccccc2)=N[PH](P)=N[PH2]=N1 | 3200 | C–F and N–H | C9H17N5P4 and HF (hydrogen fluoride) |
| OC12CC(C34CC(OC5CC([SiH3])C5)(C3)C4)(C1)C2 | 4000 | 7 C–C, C–H, C–Si and Si–H | C12H16O2, C2H4 (ethylene) and H2Si |
| Nc1ccc2c(c1)C1(N)c3ccccc3C2(N)c2ccccc21 | 4000 | 2 C–C | C14H13N3 and C6H4 |
| C1CC1ON=NC12C3C4C1C1C2C3C41N=NOC1CC1 | 1800 | C–C, C–N and N–O | C11H11N2O, C3H5O and N2 |
| C=CNOC(=O)S(=O)(=O)C(=O)ONC=C | 2500 | 2 C–S and 2 N–O | 2 C2H4N, 2 CO2 and SO2 |
| NC12CC(C(F)(F)Oc3cc(OC(F)(F)C45CC(N)(C4)C5)c(OC(F)(F)C45CC(N)(C4)C5)s3)(C1)C2 | 4000 | C~C, 2 C~S, 7 C–C, C–F, 3 C–H, C–N and 3 C–O | C12H14F4N, C5H6N, C3HO, CFO, H2N and 4 other small pieces |

* * *

SMILES,first breaks at (K),bonds broken,pieces
O=C(O)NC12CC(c3ccc(S)cc3)(C1)C2,3200,"2 C–C, C–N and C–O","C11H11S, CHNO and HO"
O=C(O)NN[SiH2]CB1NBN(C[SiH2]NNC(=O)O)B(C[SiH2]NNC(=O)O)N1C[SiH2]NNC(=O)O,4000,"B–C, 3 B–N, C–H, C–N, C–O, 2 C–Si, N–N, N–Si, O–H and Si–H","C2H8BN3O2Si, C2H7B2N4, C2H7N2O2Si, SiH3N, CHNO and 4 other small pieces"
FC(F)(F)N=NC(N=NC(F)(F)F)N=NC(F)(F)F,2500,4 C–N,"C2HF3N2, 2 CF3 and 2 N2"
CC(C)(C1COC(C=CC(F)(F)NNC(=O)O)COC(C=O)CO1)C12CC(B[N+](=O)[O-])(C1)C2,2500,B–N and N–O,C19H28BF2N2O7 and NO
O=C(NCC12CC(S)(C1)C2)c1cc2ccc3ccc(C(=O)NCC45CC(S)(C4)C5)c4ccc(c1)c2c34,3200,3 C–C,C25H21N2O2S and C5H7S
CC(C)(C12CC(OCl)(C1)C2)P1(C(C)(C)C23CC(OCl)(C2)C3)=N[PH2]=NP(C(C)(C)C23CC(OCl)(C2)C3)(C(C)(C)C23CC(OCl)(C2)C3)=N1,2500,"3 Cl–O, 5 C–C and 4 C–P","2 C8H12ClO, 2 C8H12O, P3H2N3 and 2 Cl"
C=CC1COC(BO)COC(OOC(=O)OC(F)(F)C23CC4CC(CC(C4)C2)C3)CO1,2500,"B–H, 2 C–C, C–H, 3 C–O and O–O","C10H15, C3H5BO3, C4H5O, CF2O, CH2O and 2 other small pieces"
[N-]=[N+]=NNC12CC(Br)(C1)C2,1800,"Br–C, C–N, N=N and N–H","C5H6, 2 N2, Br and H"